## Acidities, computed (isolated molecules, 298.15 K, from a machine-learned potential, ±0.02 eV)

### CSc1ccc2c(CO)c[nH]c2c1

ion formed: atom, deprotonation enthalpy (eV)
- CSc1ccc2c(CO)c[n-]c2c1: N, 14.736
- CSc1ccc2c(C[O-])c[nH]c2c1: O, 16.042

### CNC1CNCCC(NN)CC1C(=O)Nc1ccccc1C(=O)O

- CNC1CNCCC(NN)CC1C(=O)Nc1ccccc1C(=O)[O-]: O, 14.152
- CNC1CNCCC(NN)CC1C(=O)[N-]c1ccccc1C(=O)O: N, 14.919
- CNC1CNCCC(NN)C[C-]1C(=O)Nc1ccccc1C(=O)O: C, 15.623
- CNC1C[N-]CCC(NN)CC1C(=O)Nc1ccccc1C(=O)O: N, 16.378

### c1cc(C2CCN2)ccn1

- c1cc(C2CC[N-]2)ccn1: N, 16.552

### CN(C)c1cc(CNc2cccs2)c2ccncc2c1Cl

- CN(C)c1cc(C[N-]c2cccs2)c2ccncc2c1Cl: N, 15.040

### CC(=O)CC1CCC=CC1Br

- CC(=O)[CH-]C1CCC=CC1Br: C, 15.513
- [CH2-]C(=O)CC1CCC=CC1Br: C, 15.678

### O=Cc1cccc(C(=O)CBr)c1

- O=Cc1cccc(C(=O)[CH-]Br)c1: C, 14.928

### C=Cc1nccc(CO)n1

- C=Cc1nccc(C[O-])n1: O, 15.759